## Proton affinities, computed (isolated molecules, 298.15 K, ±2 kJ/mol)

### NCBCc1cccs1

ion formed,atom,proton affinity (kJ/mol)
[NH3+]CBCc1cccs1,N,952.0

### C=CC(O)C=CN

ion formed,atom,proton affinity (kJ/mol)
C=CC(O)C=C[NH3+],N,921.0

### CCC=CC(=O)CC#N

ion formed,atom,proton affinity (kJ/mol)
CCC=CC(=[OH+])CC#N,O,823.4
CCC=CC(=O)CC#[NH+],N,805.6

### CC1CN(C=O)CCO1

ion formed,atom,proton affinity (kJ/mol)
CC1CN(C=[OH+])CCO1,O,889.9
CC1CN(C=O)CC[OH+]1,O,797.6

### CCCC(=O)OCOC

ion formed,atom,proton affinity (kJ/mol)
CCCC(=[OH+])OCOC,O,844.7
CCCC(=O)OC[OH+]C,O,827.0

### CC1COC(Br)C1

ion formed,atom,proton affinity (kJ/mol)
CC1C[OH+]C(Br)C1,O,791.4

### CN(C)CPC(F)(F)F

ion formed,atom,proton affinity (kJ/mol)
C[NH+](C)CPC(F)(F)F,N,930.8
CN(C)C[PH2+]C(F)(F)F,P,828.8

### OCCC=NCB(O)O

ion formed,atom,proton affinity (kJ/mol)
OCCC=[NH+]CB(O)O,N,965.2

### CNCC#N

ion formed,atom,proton affinity (kJ/mol)
C[NH2+]CC#N,N,859.2
CNCC#[NH+],N,787.9

### CP(C)N1CCCC1

ion formed,atom,proton affinity (kJ/mol)
C[PH+](C)N1CCCC1,P,989.7
CP(C)[NH+]1CCCC1,N,965.6

### C#CCC(CO)C(N)=O

ion formed,atom,proton affinity (kJ/mol)
C#CCC(CO)C(N)=[OH+],O,904.3

### CN(C)COC(=O)CO

ion formed,atom,proton affinity (kJ/mol)
C[NH+](C)COC(=O)CO,N,923.6